Isomers of C11H15F3N6S (computed, gas phase, 298.15 K, ±0.3 kcal/mol)

isomer: ΔH relative to the lowest isomer listed (kcal/mol)
CN(C)c1nc2c(s1)[C@@H](NN)[C@](C#N)(C(F)(F)F)[C@@H]2CN: 2.4
CN(C)c1nc2c(s1)[C@@H](NN)[C@](C#N)(C(F)(F)F)[C@H]2CN: 0.0
CN(C)c1nc2c(s1)[C@@H](NN)[C@@](C#N)(C(F)(F)F)[C@@H]2CN: 2.2
CN(C)c1nc2c(s1)[C@@H](NN)[C@@](C#N)(C(F)(F)F)[C@H]2CN: 3.5